Calculated enthalpies of homolysis (gas phase, 298.15 K, some bonds left out, from a machine-learned potential, ±0.02 eV):

**FC(F)(F)n1ccnc1**

bond,radicals formed,enthalpy of homolysis (eV)
C-F,[F] (fluorine atom) + F[C](F)n1ccnc1,5.395
C-N,F[C](F)F + C1=CN=C[N]1,3.806
C-H,FC(F)(F)n1[c]cnc1 + [H] (hydrogen atom),5.273
C-H,FC(F)(F)n1c[c]nc1 + [H] (hydrogen atom),5.128
C-H,FC(F)(F)n1[c]ncc1 + [H] (hydrogen atom),5.112

**CC1CC(C(F)(F)F)CCC1=O**

bond,radicals formed,enthalpy of homolysis (eV)
C-C,[CH3] (methyl radical) + O=C1[CH]CC(C(F)(F)F)CC1,3.548
C-C,CC1C[CH]CCC1=O + F[C](F)F,4.340
C-F,CC1CC([C](F)F)CCC1=O + [F] (fluorine atom),5.534
C-H,[CH2]C1CC(C(F)(F)F)CCC1=O + [H] (hydrogen atom),4.434
C-H,C[C]1CC(C(F)(F)F)CCC1=O + [H] (hydrogen atom),3.807
C-H,CC1[CH]C(C(F)(F)F)CCC1=O + [H] (hydrogen atom),4.328
C-H,CC1C[C](C(F)(F)F)CCC1=O + [H] (hydrogen atom),4.335
C-H,CC1CC(C(F)(F)F)[CH]CC1=O + [H] (hydrogen atom),4.320
C-H,CC1CC(C(F)(F)F)C[CH]C1=O + [H] (hydrogen atom),3.990

**C=CC(Cc1ccc(C#N)cc1)N=O**

bond,radicals formed,enthalpy of homolysis (eV)
C-C,[CH]=C (vinyl radical) + N#Cc1ccc(C[CH]N=O)cc1,3.051
C-C,C=C[CH]N=O + [CH2]c1ccc(C#N)cc1,1.827
C-C,C=CC(Cc1cc[c]cc1)N=O + [C]#N,5.806
C-N,C=C[CH]Cc1ccc(C#N)cc1 + [N]=O,1.128
C-H,[CH]=CC(Cc1ccc(C#N)cc1)N=O + [H] (hydrogen atom),4.846
C-H,C=[C]C(Cc1ccc(C#N)cc1)N=O + [H] (hydrogen atom),4.662
C-H,C=C[C](Cc1ccc(C#N)cc1)N=O + [H] (hydrogen atom),2.781
C-H,C=CC([CH]c1ccc(C#N)cc1)N=O + [H] (hydrogen atom),3.871
C-H,C=CC(Cc1[c]cc(C#N)cc1)N=O + [H] (hydrogen atom),4.911
C-H,C=CC(Cc1c[c]c(C#N)cc1)N=O + [H] (hydrogen atom),4.965

**CCc1cc(C(C)=O)cc(C(=O)OC)c1**

bond,radicals formed,enthalpy of homolysis (eV)
C-C,[CH3] (methyl radical) + [CH2]c1cc(C(C)=O)cc(C(=O)OC)c1,3.398
C-C,[CH2]C (ethyl radical) + COC(=O)c1c[c]cc(C(C)=O)c1,4.462
C-C,CCc1c[c]cc(C(=O)OC)c1 + C[C]=O (acetyl radical),4.257
C-C,CCc1cc([C]=O)cc(C(=O)OC)c1 + [CH3] (methyl radical),3.705
C-C,CCc1c[c]cc(C(C)=O)c1 + CO[C]=O,4.685
C-O,CCc1cc([C]=O)cc(C(C)=O)c1 + C[O] (methoxy radical),4.375
C-O,CCc1cc(C(C)=O)cc(C([O])=O)c1 + [CH3] (methyl radical),3.811
C-H,[CH2]Cc1cc(C(C)=O)cc(C(=O)OC)c1 + [H] (hydrogen atom),4.435
C-H,C[CH]c1cc(C(C)=O)cc(C(=O)OC)c1 + [H] (hydrogen atom),3.812
C-H,CCc1[c]c(C(C)=O)cc(C(=O)OC)c1 + [H] (hydrogen atom),4.871
C-H,[CH2]C(=O)c1cc(CC)cc(C(=O)OC)c1 + [H] (hydrogen atom),4.188
C-H,CCc1cc(C(C)=O)[c]c(C(=O)OC)c1 + [H] (hydrogen atom),4.907
C-H,[CH2]OC(=O)c1cc(CC)cc(C(C)=O)c1 + [H] (hydrogen atom),4.303
C-H,CCc1[c]c(C(=O)OC)cc(C(C)=O)c1 + [H] (hydrogen atom),4.928